# Calculated electron affinities of radicals (gas phase, 298.15 K, ±2 kJ/mol)

| radical | anion | electron affinity (kJ/mol) |
| --- | --- | --- |
| [CH2]C(=O)ON=CCCO | [CH2-]C(=O)ON=CCCO | 205.6 |
| COCCC(C)[S] | COCCC(C)[S-] | 209.5 |
| CC(=O)ON=CCC[O] | CC(=O)ON=CCC[O-] | 240.3 |
| [NH]C(=O)N(CCO)C(=O)O | [NH-]C(=O)N(CCO)C(=O)O | 405.5 |
| NC(=O)N(CCO)C([O])=O | NC(=O)N(CCO)C(=O)[O-] | 434.0 |